Computed bonds broken and formed (gas phase, 298.15 K, bond dissociation enthalpies in kJ/mol, ±2 kJ/mol)

NC(=O)C1CCC(F)C1 + methane, C -> CC1CCC(C(N)=O)C1 + hydrogen fluoride, F: ΔH -19.4 kJ/mol
  broken: C-F in NC(=O)C1CCC(F)C1 478.1, C-H in methane, C 438.0
  formed: C-C in CC1CCC(C(N)=O)C1 365.2, F-H in hydrogen fluoride, F 570.3

CC(=O)Oc1cccc2ccc(C(=O)O)cc12 + methane, C -> COc1cccc2ccc(C(=O)O)cc12 + acetaldehyde, CC=O: ΔH 107.9 kJ/mol
  broken: O-C in CC(=O)Oc1cccc2ccc(C(=O)O)cc12 295.1, C-H in methane, C 438.0
  formed: O-C in COc1cccc2ccc(C(=O)O)cc12 252.3, C-H in acetaldehyde, CC=O 372.9